Geometry (calculated, isolated molecules, Å, at the energy minimum)

34
C8H20N4O2
C 1.663 -0.305 -2.756
H 1.475 1.985 -1.142
C 0.498 0.658 -2.540
H -3.045 1.530 2.105
C 0.827 0.298 -0.027
C -0.506 -1.469 1.038
H -0.440 1.751 1.883
H -1.244 -2.154 0.614
C 0.614 1.310 -1.154
H 0.574 1.445 -3.294
C -2.296 -0.343 2.477
H 2.146 -1.386 0.371
H 0.995 -1.886 -1.668
H 1.527 -0.827 -3.700
N -2.207 1.003 1.901
H 2.105 1.231 1.228
H -2.126 0.934 0.894
H -0.192 -0.424 2.890
O 0.395 2.076 1.492
C 1.983 -0.639 -0.404
H -0.266 1.912 -0.935
O -0.414 -0.407 0.086
H 2.894 -0.035 -0.456
H 0.439 -2.007 1.109
H -1.075 -0.471 -1.914
N 1.814 -1.289 -1.689
N 1.153 0.885 1.262
H -1.485 0.624 -3.033
C -0.953 -1.052 2.431
H 2.598 0.261 -2.808
H -1.028 -1.971 3.020
H -3.056 -0.961 1.982
N -0.769 -0.043 -2.779
H -2.599 -0.234 3.518

Structure: NCCCO[C@@]1(NO)CNC[C@@H](N)C1